Computed geometry of COc1oc(C)nc1C#C[C@H](N)Br, C8H9BrN2O2 (isolated molecules, Å, at the energy minimum):

Rotational constants (GHz): 1.315, 0.245, 0.209

22
COc1oc(C)nc1C#C[C@H](N)Br
C 1.148 -1.682 1.586
O 0.446 -0.702 2.360
C -0.146 0.250 1.662
O -0.829 1.133 2.420
C -1.364 2.019 1.520
C -2.182 3.121 2.070
N -1.073 1.759 0.297
C -0.273 0.604 0.350
C 0.268 -0.010 -0.803
C 0.750 -0.553 -1.769
C 1.328 -1.257 -2.890
N 0.433 -1.439 -3.952
Br 2.041 -3.021 -2.097
H 0.471 -2.180 0.896
H 1.960 -1.219 1.030
H 1.540 -2.390 2.307
H -2.531 3.736 1.248
H -1.593 3.730 2.754
H -3.037 2.728 2.617
H 2.258 -0.820 -3.234
H -0.446 -1.837 -3.657
H 0.830 -1.970 -4.712